**Computed heats of reaction (gas phase, 298.15 K, from a machine-learned potential, ±0.6 kcal/mol)**

reaction	type	reaction enthalpy (kcal/mol)
C1OCC(C2CC2)O1 + ClCl = ClC1(C2COCO2)CC1 + Cl	chlorination of a saturated carbon	-30.4
C1OCC(C2CC2)O1 + ClCl = ClC1CC1C1COCO1 + Cl	chlorination of a saturated carbon	-28.5